Calculated electron affinities of radicals (gas phase, 298.15 K, ±0.02 eV)

radical: anion | electron affinity (eV)
C#Cc1nc(C[NH])cs1: C#Cc1nc(C[NH-])cs1 | 1.055
[NH]Nc1ccc2c(C(O)C34CCCSC3CC4)cccc2c1: [NH-]Nc1ccc2c(C(O)C34CCCSC3CC4)cccc2c1 | 1.143
C#CCNC(=O)c1cccc(C[NH])c1: C#CCNC(=O)c1cccc(C[NH-])c1 | 1.386
C[C](C#N)CCC(=O)O: C[C-](C#N)CCC(=O)O | 1.396
N[N]c1ccc2c(C(O)C34CCCSC3CC4)cccc2c1: N[N-]c1ccc2c(C(O)C34CCCSC3CC4)cccc2c1 | 1.618
CC(C#N)C[CH]C(=O)O: CC(C#N)C[CH-]C(=O)O | 2.165
NNc1ccc2c(C([O])C34CCCSC3CC4)cccc2c1: NNc1ccc2c(C([O-])C34CCCSC3CC4)cccc2c1 | 2.566
Cc1cccc(C(=O)NC[S])c1: Cc1cccc(C(=O)NC[S-])c1 | 2.585
COC(=O)CC(=O)C=C[CH]C#N: COC(=O)CC(=O)C=C[CH-]C#N | 2.841
[CH2]S(=O)(=O)c1nc(C#N)c[nH]1: [CH2-]S(=O)(=O)c1nc(C#N)c[nH]1 | 2.953
COC(=O)[CH]C(=O)C=CCC#N: COC(=O)[CH-]C(=O)C=CCC#N | 3.216
Cc1cccc(C(=O)[N]CS)c1: Cc1cccc(C(=O)[N-]CS)c1 | 3.218
C#CC[N]C(=O)c1cccc(CN)c1: C#CC[N-]C(=O)c1cccc(CN)c1 | 3.243
[C]#CCNC(=O)c1cccc(CN)c1: [C-]#CCNC(=O)c1cccc(CN)c1 | 3.423
[C]#Cc1nc(CN)cs1: [C-]#Cc1nc(CN)cs1 | 3.621
CC(C#N)CCC([O])=O: CC(C#N)CCC(=O)[O-] | 3.804
CS(=O)(=O)C1=NC(C#N)=C[N]1: CS(=O)(=O)c1nc(C#N)c[n-]1 | 4.366